Isomers (computed, isolated molecules, 298.15 K, machine-learned potential, ±1 kJ/mol)

C10H11NO2:

| isomer | relative enthalpy (kJ/mol) |
| --- | --- |
| C/C(=C\c1ccc(N)cc1)C(=O)O | 0 |
| C/C(=C/c1ccc(N)cc1)C(=O)O | 17 |

C11H21NO2:

| isomer | relative enthalpy (kJ/mol) |
| --- | --- |
| COC(=O)[C@@H]1CCN[C@H](C(C)(C)C)C1 | 0 |
| COC(=O)[C@@H]1CCN[C@@H](C(C)(C)C)C1 | 2 |

C11H20OSi:

| isomer | relative enthalpy (kJ/mol) |
| --- | --- |
| C[Si](C)(C)CC(=O)/C=C/C1CCC1 | 0 |
| C[Si](C)(C)CC(=O)/C=C\C1CCC1 | 8 |

C15H23NO2S2:

| isomer | relative enthalpy (kJ/mol) |
| --- | --- |
| CC[C@@H]1CCS[C@@H](OC(=O)c2cc[nH]c2C(C)(C)C)S1 | 0 |
| CC[C@@H]1CCS[C@H](OC(=O)c2cc[nH]c2C(C)(C)C)S1 | 2 |